**Vibrations of C1CC[C@H]2CNCCC[C@@H]2C1, C10H19N (calculated, gas phase, harmonic)**

Harmonic vibrations (cm^-1): 79, 111, 189, 231, 279, 294, 332, 354, 374, 389, 448, 462, 514, 539, 579, 766, 783, 812, 829, 870, 882, 894, 907, 946, 976, 986, 998, 1037, 1052, 1078, 1092, 1122, 1128, 1134, 1147, 1152, 1197, 1219, 1242, 1249, 1271, 1281, 1289, 1313, 1324, 1341, 1345, 1367, 1373, 1376, 1378, 1388, 1395, 1396, 1411, 1433, 1486, 1488, 1490, 1492, 1494, 1496, 1506, 1507, 1512, 2926, 2929, 2980, 3004, 3007, 3016, 3020, 3021, 3023, 3034, 3059, 3061, 3063, 3067, 3071, 3072, 3078, 3081, 3534
Zero-point energy: 177.1 kcal/mol
Entropy at 298.15 K (vibrations below 60 cm^-1 counted as 60): 402.0 J/(mol K)
Rotational constants (GHz): 1.966, 0.829, 0.642